**Enthalpies of homolysis of O=CCC(CCO)OC(F)(F)F (calculated, gas phase, 298.15 K, from a machine-learned potential, ±0.02 eV)**

{"bond": "C-C", "radicals_formed": "[CH]=O (formyl radical) + [CH2]C(CCO)OC(F)(F)F", "enthalpy_of_homolysis_ev": 3.654}
{"bond": "C-C", "radicals_formed": "[CH2]C=O + OCC[CH]OC(F)(F)F", "enthalpy_of_homolysis_ev": 3.607}
{"bond": "C-C", "radicals_formed": "O=CC[CH]OC(F)(F)F + [CH2]CO", "enthalpy_of_homolysis_ev": 3.983}
{"bond": "C-C", "radicals_formed": "[CH2]C(CC=O)OC(F)(F)F + [CH2]O", "enthalpy_of_homolysis_ev": 3.862}
{"bond": "C-O", "radicals_formed": "[CH2]CC(CC=O)OC(F)(F)F + [OH] (hydroxyl radical)", "enthalpy_of_homolysis_ev": 4.129}
{"bond": "C-O", "radicals_formed": "O=CC[CH]CCO + [O]C(F)(F)F", "enthalpy_of_homolysis_ev": 4.245}
{"bond": "C-O", "radicals_formed": "[O]C(CC=O)CCO + F[C](F)F", "enthalpy_of_homolysis_ev": 4.525}
{"bond": "C-F", "radicals_formed": "O=CCC(CCO)O[C](F)F + [F] (fluorine atom)", "enthalpy_of_homolysis_ev": 5.550}
{"bond": "C-H", "radicals_formed": "O=[C]CC(CCO)OC(F)(F)F + [H] (hydrogen atom)", "enthalpy_of_homolysis_ev": 3.942}
{"bond": "C-H", "radicals_formed": "O=C[CH]C(CCO)OC(F)(F)F + [H] (hydrogen atom)", "enthalpy_of_homolysis_ev": 3.956}
{"bond": "C-H", "radicals_formed": "O=CC[C](CCO)OC(F)(F)F + [H] (hydrogen atom)", "enthalpy_of_homolysis_ev": 4.337}
{"bond": "C-H", "radicals_formed": "O=CCC([CH]CO)OC(F)(F)F + [H] (hydrogen atom)", "enthalpy_of_homolysis_ev": 4.330}
{"bond": "C-H", "radicals_formed": "O=CCC(C[CH]O)OC(F)(F)F + [H] (hydrogen atom)", "enthalpy_of_homolysis_ev": 4.131}
{"bond": "O-H", "radicals_formed": "[O]CCC(CC=O)OC(F)(F)F + [H] (hydrogen atom)", "enthalpy_of_homolysis_ev": 4.640}